Reaction enthalpies from bond strengths (computed, gas phase, 298.15 K, bond dissociation enthalpies in kcal/mol, ±0.4 kcal/mol):

CC(O)=CC=O + water (O) → CC(O)=C(O)C=O + hydrogen ([H][H]); broken C-H in CC(O)=CC=O 117.2, O-H in water (O) 118.6; formed C-O in CC(O)=C(O)C=O 111.2, H-H in hydrogen ([H][H]) 104.1; ΔH 235.8 - 215.3 = 20.5 kcal/mol

CC(O)=CCCO + bromine (BrBr) → CC(O)=CCBr + OCBr; broken C-C in CC(O)=CCCO 73.2, Br-Br in bromine (BrBr) 46.0; formed C-Br in CC(O)=CCBr 56.2, C-Br in OCBr 68.7; ΔH 119.2 - 124.9 = -5.7 kcal/mol

CC(O)=CCN + water (O) → hydrogen peroxide (OO) + CC=CCN; broken O-C in CC(O)=CCN 113.8, O-H in water (O) 118.6; formed O-O in hydrogen peroxide (OO) 50.1, C-H in CC=CCN 108.2; ΔH 232.4 - 158.3 = 74.1 kcal/mol